## Calculated bond dissociation enthalpy by substituent (gas phase, 298.15 K, ±0.6 kcal/mol)

substituent,molecule,product,bond dissociation enthalpy (kcal/mol)
tert-butyl,CC(C)(C)C(NC(=O)c1ccccc1)S(C)(=O)=O,CC(C)(C)C(N[C]=O)S(C)(=O)=O + [c]1ccccc1,103.2
H,CS(=O)(=O)CNC(=O)c1ccccc1,CS(=O)(=O)CN[C]=O + [c]1ccccc1,103.3
ethynyl,C#CC(NC(=O)c1ccccc1)S(C)(=O)=O,C#CC(N[C]=O)S(C)(=O)=O + [c]1ccccc1,103.5
hydroxymethyl,CS(=O)(=O)C(CO)NC(=O)c1ccccc1,CS(=O)(=O)C(CO)N[C]=O + [c]1ccccc1,103.6
fluoro,CS(=O)(=O)C(F)NC(=O)c1ccccc1,CS(=O)(=O)C(F)N[C]=O + [c]1ccccc1,104.0
methoxycarbonyl,COC(=O)C(NC(=O)c1ccccc1)S(C)(=O)=O,COC(=O)C(N[C]=O)S(C)(=O)=O + [c]1ccccc1,104.2
acetamido,CC(=O)NC(NC(=O)c1ccccc1)S(C)(=O)=O,CC(=O)NC(N[C]=O)S(C)(=O)=O + [c]1ccccc1,104.2
acetyl,CC(=O)C(NC(=O)c1ccccc1)S(C)(=O)=O,CC(=O)C(N[C]=O)S(C)(=O)=O + [c]1ccccc1,104.2
bromo,CS(=O)(=O)C(Br)NC(=O)c1ccccc1,CS(=O)(=O)C(Br)N[C]=O + [c]1ccccc1,104.4
carbamoyl,CS(=O)(=O)C(NC(=O)c1ccccc1)C(N)=O,CS(=O)(=O)C(N[C]=O)C(N)=O + [c]1ccccc1,104.5
formyl,CS(=O)(=O)C(C=O)NC(=O)c1ccccc1,CS(=O)(=O)C(C=O)N[C]=O + [c]1ccccc1,104.5
methylsulfonyl,CS(=O)(=O)C(NC(=O)c1ccccc1)S(C)(=O)=O,CS(=O)(=O)C(N[C]=O)S(C)(=O)=O + [c]1ccccc1,105.0